Computed positions (Å) and forces (meV/Å, ±9), one bond to hydrogen stretched or pressed. Atoms in the order of the SMILES, hydrogens last

molecule                          bond    relaxed length (Å)  length (Å)  force on H, away from its neighbour (meV/Å)  energy above the relaxed shape (meV)
C[Si](C)(C)[C@H](O)[C@@H](O)CCCl  C1–H14  1.090               1.199       -2665                                        162

# C[Si](C)(C)[C@H](O)[C@@H](O)CCCl

atom  x (Å)   y (Å)   z (Å)   Fx (meV/Å)  Fy (meV/Å)  Fz (meV/Å)
C1    -1.435  -0.762  1.856   -41         -1950       -1386
Si2   -0.943  0.777   0.911   11          -34         -65
C3    -2.025  1.001   -0.594  12          -21         -39
C4    -1.082  2.251   2.040   -25         0           -7
C5    0.874   0.673   0.351   6           1           2
O6    1.278   2.024   0.115   -30         10          17
C7    1.146   -0.147  -0.896  15          -2          -26
O8    2.543   0.014   -1.177  -15         2           27
C9    0.792   -1.618  -0.728  -13         -17         -24
C10   1.393   -2.512  -1.791  -6          4           12
Cl11  0.940   -1.970  -3.441  4           -1          -3
H12   -2.437  -0.632  2.271   -11         -86         -49
H13   -0.756  -0.940  2.690   18          -93         -29
H14   -1.452  -1.750  1.177   15          2182        1531
H15   -1.695  1.865   -1.174  -8          -8          13
H16   -3.063  1.168   -0.304  -10         5           5
H17   -2.002  0.128   -1.250  4           27          22
H18   -0.753  3.155   1.528   -3          -21         2
H19   -0.463  2.127   2.929   14          -1          12
H20   -2.114  2.391   2.366   6           2           4
H21   1.484   0.244   1.161   3           -8          1
H22   2.143   1.966   -0.304  25          -4          -14
H23   0.573   0.275   -1.725  0           -2          4
H24   2.667   -0.084  -2.124  5           0           -16
H25   1.160   -1.976  0.238   2           1           8
H26   -0.293  -1.729  -0.731  16          8           -2
H27   2.477   -2.499  -1.753  5           4           -2
H28   1.039   -3.534  -1.699  2           0           0